Computed effects of one substituent (gas phase, 298.15 K, ±0.02 eV)

Bond dissociation enthalpy

substituent: molecule, product, bond dissociation enthalpy (eV)
- trifluoromethyl: Cc1ccc(C(F)(F)F)[nH]1, Cc1[c]cc(C(F)(F)F)[nH]1 + [H], 5.197
- methoxy: COc1ccc(C)[nH]1, COc1c[c]c(C)[nH]1 + [H], 5.164
- chloro: Cc1ccc(Cl)[nH]1, Cc1[c]cc(Cl)[nH]1 + [H], 5.177
- ethynyl: C#Cc1ccc(C)[nH]1, C#Cc1c[c]c(C)[nH]1 + [H], 5.183
- fluoro: Cc1ccc(F)[nH]1, Cc1[c]cc(F)[nH]1 + [H], 5.176
- aminomethyl: Cc1ccc(CN)[nH]1, Cc1[c]cc(CN)[nH]1 + [H], 5.165
- bromo: Cc1ccc(Br)[nH]1, Cc1[c]cc(Br)[nH]1 + [H], 5.172
- H: Cc1ccc[nH]1, Cc1[c]cc[nH]1 + [H], 5.171
- hydroxymethyl: Cc1ccc(CO)[nH]1, Cc1[c]cc(CO)[nH]1 + [H], 5.175
- dimethylamino: Cc1ccc(N(C)C)[nH]1, Cc1[c]cc(N(C)C)[nH]1 + [H], 5.153
- benzyl: Cc1ccc(Cc2ccccc2)[nH]1, Cc1[c]cc(Cc2ccccc2)[nH]1 + [H], 5.168
- formyl: Cc1ccc(C=O)[nH]1, Cc1[c]cc(C=O)[nH]1 + [H], 5.184
- acetoxy: CC(=O)Oc1ccc(C)[nH]1, CC(=O)Oc1c[c]c(C)[nH]1 + [H], 5.180
- tert-butyl: Cc1ccc(C(C)(C)C)[nH]1, Cc1[c]cc(C(C)(C)C)[nH]1 + [H], 5.166
- methyl: Cc1ccc(C)[nH]1, Cc1[c]cc(C)[nH]1 + [H], 5.167

substituent: molecule, product, bond dissociation enthalpy (eV)
- dimethylamino: CN(C)C(=O)C(=O)CCl, CN(C)[C]=O + O=[C]CCl, 3.262
- carboxy: O=C(O)C(=O)C(=O)CCl, O=[C]C(=O)O + O=[C]CCl, 3.048
- phenyl: O=C(CCl)C(=O)c1ccccc1, O=[C]CCl + O=[C]c1ccccc1, 3.126
- chloro: O=C(Cl)C(=O)CCl, O=[C]Cl + O=[C]CCl, 3.042
- trimethylsilyl: C[Si](C)(C)C(=O)C(=O)CCl, C[Si](C)(C)[C]=O + O=[C]CCl, 2.821
- hydroxy: O=C(O)C(=O)CCl, O=[C]O + O=[C]CCl, 3.433
- isopropenyl: C=C(C)C(=O)C(=O)CCl, C=C(C)[C]=O + O=[C]CCl, 3.110
- H: O=CC(=O)CCl, [CH]=O + O=[C]CCl, 3.073

Deprotonation enthalpy

substituent: molecule, product, deprotonation enthalpy (eV)
- tert-butyl: CC(C)(C)CNC(=O)OCN, CC(C)(C)C[N-]C(=O)OCN, 15.468
- carboxy: NCOC(=O)NCC(=O)O, NCOC(=O)[N-]CC(=O)O, 14.705
- methylthio: CSCNC(=O)OCN, CSC[N-]C(=O)OCN, 15.304
- acetamido: CC(=O)NCNC(=O)OCN, CC(=O)NC[N-]C(=O)OCN, 15.232
- vinyl: C=CCNC(=O)OCN, C=CC[N-]C(=O)OCN, 15.503
- dimethylamino: CN(C)CNC(=O)OCN, CN(C)C[N-]C(=O)OCN, 15.493
- cyclopropyl: NCOC(=O)NCC1CC1, NCOC(=O)[N-]CC1CC1, 15.581
- acetoxy: CC(=O)OCNC(=O)OCN, CC(=O)OC[N-]C(=O)OCN, 15.328
- methylsulfonyl: CS(=O)(=O)CNC(=O)OCN, CS(=O)(=O)C[N-]C(=O)OCN, 14.781
- formyl: NCOC(=O)NCC=O, NCOC(=O)[N-]CC=O, 15.238
- amino: NCNC(=O)OCN, NC[N-]C(=O)OCN, 15.467
- hydroxymethyl: NCOC(=O)NCCO, NCOC(=O)[N-]CCO, 15.237
- isopropyl: CC(C)CNC(=O)OCN, CC(C)C[N-]C(=O)OCN, 15.503
- hydroxy: NCOC(=O)NCO, NCOC(=O)[N-]CO, 15.332
- phenyl: NCOC(=O)NCc1ccccc1, NCOC(=O)[N-]Cc1ccccc1, 15.278
- ethynyl: C#CCNC(=O)OCN, C#CC[N-]C(=O)OCN, 15.359
- methoxycarbonyl: COC(=O)CNC(=O)OCN, COC(=O)C[N-]C(=O)OCN, 15.417
- aminomethyl: NCCNC(=O)OCN, NCC[N-]C(=O)OCN, 15.496
- methyl: CCNC(=O)OCN, CC[N-]C(=O)OCN, 15.616
- methoxy: COCNC(=O)OCN, COC[N-]C(=O)OCN, 15.447
- mercapto: NCOC(=O)NCS, NCOC(=O)[N-]CS, 15.230
- trifluoromethyl: NCOC(=O)NCC(F)(F)F, NCOC(=O)[N-]CC(F)(F)F, 15.106
- fluoro: NCOC(=O)NCF, NCOC(=O)[N-]CF, 15.286
- nitro: NCOC(=O)NC[N+](=O)[O-], NCOC(=O)[N-]C[N+](=O)[O-], 14.902
- H: CNC(=O)OCN, C[N-]C(=O)OCN, 15.526
- ethyl: CCCNC(=O)OCN, CCC[N-]C(=O)OCN, 15.566
- cyano: N#CCNC(=O)OCN, N#CC[N-]C(=O)OCN, 14.936
- acetyl: CC(=O)CNC(=O)OCN, CC(=O)C[N-]C(=O)OCN, 15.289
- carbamoyl: NCOC(=O)NCC(N)=O, NCOC(=O)[N-]CC(N)=O, 15.094
- benzyl: NCOC(=O)NCCc1ccccc1, NCOC(=O)[N-]CCc1ccccc1, 15.468